## Computed reaction enthalpies from bond strengths (gas phase, 298.15 K, bond dissociation enthalpies in kJ/mol, ±2 kJ/mol)

CC(=O)C=C(O)[SiH3] + methane (C) -> methanol (CO) + CC(=O)C=C[SiH3]
Broken: O-C in CC(=O)C=C(O)[SiH3] 457, C-H in methane (C) 438
Formed: O-C in methanol (CO) 384, C-H in CC(=O)C=C[SiH3] 432
ΔH = 895 - 816 = 79 kJ/mol

CC(=O)C=C(O)c1ccc(C#N)cc1 + hydrogen chloride (Cl) -> CC(=O)C=C(O)c1ccc(C#N)cc1Cl + hydrogen ([H][H])
Broken: C-H in CC(=O)C=C(O)c1ccc(C#N)cc1 471, Cl-H in hydrogen chloride (Cl) 431
Formed: C-Cl in CC(=O)C=C(O)c1ccc(C#N)cc1Cl 385, H-H in hydrogen ([H][H]) 435
ΔH = 902 - 820 = 82 kJ/mol

CC(=O)C=C(O)c1ccc(C(F)(F)F)cc1 + methane (C) -> CC(F)(F)F + CC(=O)C=C(O)c1ccccc1
Broken: C-C in CC(=O)C=C(O)c1ccc(C(F)(F)F)cc1 461, C-H in methane (C) 438
Formed: C-C in CC(F)(F)F 430, C-H in CC(=O)C=C(O)c1ccccc1 472
ΔH = 899 - 902 = -3 kJ/mol

CC(=O)C=C(O)c1ccc(F)cc1 + hydrogen chloride (Cl) -> CC(=O)C=C(O)c1ccc(F)cc1Cl + hydrogen ([H][H])
Broken: C-H in CC(=O)C=C(O)c1ccc(F)cc1 469, Cl-H in hydrogen chloride (Cl) 431
Formed: C-Cl in CC(=O)C=C(O)c1ccc(F)cc1Cl 385, H-H in hydrogen ([H][H]) 435
ΔH = 900 - 820 = 80 kJ/mol